Conformers of CP(C)N1[C@H](Oc2ccccn2)O[C@@H](OC(F)(F)F)C[C@@H]1C=O, computed (isolated molecules, atoms numbered as in the SMILES, hydrogens last, from a machine-learned potential, ±0.4 kJ/mol)

| conformer | shape | energy above the lowest (kJ/mol) |
| --- | --- | --- |
| 1 | C1-P2-N4-C5 -39°; N4-C5-O6-C7 83°; C5-O6-C7-C8 -159°; O13-C14-O15-C16 -85°; C14-O15-C16-F17 -64° | 0.0 |
| 2 | C1-P2-N4-C5 -75°; N4-C5-O6-C7 91°; C5-O6-C7-C8 178°; O13-C14-O15-C16 -87°; C14-O15-C16-F17 -63°; P2 on N4 axial; O6 on C5 equatorial; O15 on C14 axial; C22 on C21 equatorial | 12.3 |
| 3 | C1-P2-N4-C5 61°; N4-C5-O6-C7 -64°; C5-O6-C7-C8 -178°; O13-C14-O15-C16 -93°; C14-O15-C16-F17 -65° | 17.9 |
| 4 | C1-P2-N4-C5 -76°; N4-C5-O6-C7 160°; C5-O6-C7-C8 12°; O13-C14-O15-C16 -93°; C14-O15-C16-F17 176°; P2 on N4 axial; O6 on C5 equatorial; O15 on C14 axial; C22 on C21 equatorial | 18.5 |
| 5 | C1-P2-N4-C5 147°; N4-C5-O6-C7 160°; C5-O6-C7-C8 173°; O13-C14-O15-C16 -84°; C14-O15-C16-F17 176° | 24.2 |